Reaction thermochemistry, computed (gas phase, 298.15 K, ±0.6 kcal/mol):

reaction: type | ΔH (kcal/mol) | ΔG (kcal/mol)
NC(=O)CC(O)CC=O + methane (C) → CCC(N)=O + O=CCCO: exchange of groups with methane | 8.6 | 5.1
NC(=O)CC(O)CC=O + water (O) → ammonia (N) + O=CCC(O)CC(=O)O: hydrolysis of the C(=O)-N bond | 2.3 | 2.1
NC(=O)CC(O)CC=O + hydrogen peroxide (OO) → NC(=O)CC(O)CC(=O)O + water (O): oxidation of the C(=O)-H group with hydrogen peroxide | -88.9 | -87.5
NC(=O)CC(O)CC=O + chlorine (ClCl) → NC(=O)CC(O)(Cl)CC=O + hydrogen chloride (Cl): chlorination of a saturated carbon | -33.6 | -33.1
NC(=O)CC(O)CC=O → NC(=O)CC(=O)CC=O + hydrogen ([H][H]): loss of hydrogen from the alcohol | 19.5 | 9.8
NC(=O)CC(O)CC=O + chlorine (ClCl) → NC(=O)C(Cl)C(O)CC=O + hydrogen chloride (Cl): chlorination of a saturated carbon | -26.3 | -25.9
NC(=O)CC(O)CC=O + hydrogen ([H][H]) → NC(=O)CC(O)CCO: hydrogenation of the C=O bond | -18.3 | -9.7
NC(=O)CC(O)CC=O + hydrogen cyanide (C#N) → N#CC(O)CC(O)CC(N)=O: addition of hydrogen cyanide to the carbonyl group | -14.9 | -3.3
NC(=O)CC(O)CF + chlorine (ClCl) → NC(=O)CC(O)C(F)Cl + hydrogen chloride (Cl): chlorination of a saturated carbon | -30.6 | -29.8
NC(=O)CC(O)CF + methane (C) → acetamide (CC(N)=O) + CC(O)CF: exchange of groups with methane | 4.4 | 1.0
NC(=O)CC(O)CF + methane (C) → CC(O)CC(N)=O + fluoromethane (CF): exchange of groups with methane | 5.2 | 3.9
NC(=O)CC(O)CF → NC(=O)C=CCF + water (O): loss of water | 12.9 | 0.9
NC(=O)CC(O)CF → NC(=O)CC=CF + water (O): loss of water | 13.7 | 2.2
NC(=O)CC(O)CF + water (O) → ammonia (N) + O=C(O)CC(O)CF: hydrolysis of the C(=O)-N bond | 1.9 | 2.2
NC(=O)CC(O)CF + chlorine (ClCl) → NC(=O)CC(O)(Cl)CF + hydrogen chloride (Cl): chlorination of a saturated carbon | -34.4 | -33.2
NC(=O)CC(O)CF → NC(=O)CC(=O)CF + hydrogen ([H][H]): loss of hydrogen from the alcohol | 19.9 | 10.6
NC(=O)CC(O)CN[N+](=O)[O-] → NC(=O)C=CCN[N+](=O)[O-] + water (O): loss of water | 13.7 | 2.4
NC(=O)CC(O)CN[N+](=O)[O-] → NC(=O)CC(=O)CN[N+](=O)[O-] + hydrogen ([H][H]): loss of hydrogen from the alcohol | 20.4 | 11.4
NC(=O)CC(O)CN[N+](=O)[O-] + methane (C) → CCN[N+](=O)[O-] + NC(=O)CCO: exchange of groups with methane | 8.7 | 5.8
NC(=O)CC(O)CN[N+](=O)[O-] → NC(=O)CC=CN[N+](=O)[O-] + water (O): loss of water | 11.5 | 0.0
NC(=O)CC(O)CN[N+](=O)[O-] + methane (C) → CCC(N)=O + O=[N+]([O-])NCCO: exchange of groups with methane | 10.6 | 6.6
NC(=O)CC(O)CN[N+](=O)[O-] + chlorine (ClCl) → NC(=O)C(Cl)C(O)CN[N+](=O)[O-] + hydrogen chloride (Cl): chlorination of a saturated carbon | -25.5 | -24.7
NC(=O)CC(O)CN[N+](=O)[O-] + water (O) → ammonia (N) + O=C(O)CC(O)CN[N+](=O)[O-]: hydrolysis of the C(=O)-N bond | 2.4 | 2.3
NC(=O)CC(O)CN[N+](=O)[O-] + chlorine (ClCl) → NC(=O)CC(O)(Cl)CN[N+](=O)[O-] + hydrogen chloride (Cl): chlorination of a saturated carbon | -34.1 | -33.0
NC(=O)CC(O)COP(=O)(O)O + chlorine (ClCl) → NC(=O)CC(O)(Cl)COP(=O)(O)O + hydrogen chloride (Cl): chlorination of a saturated carbon | -31.7 | -31.7
NC(=O)CC(O)COP(=O)(O)O + water (O) → ammonia (N) + O=C(O)CC(O)COP(=O)(O)O: hydrolysis of the C(=O)-N bond | 2.2 | 1.5
NC(=O)CC(O)COP(=O)(O)O + water (O) → NC(=O)CC(O)CO + phosphoric acid (O=P(O)(O)O): hydrolysis of the phosphate | 5.2 | 1.8
NC(=O)CC(O)COP(=O)(O)O + methane (C) → CCOP(=O)(O)O + NC(=O)CCO: exchange of groups with methane | 10.3 | 4.7
NC(=O)CC(O)COP(=O)(O)O + chlorine (ClCl) → NC(=O)C(Cl)C(O)COP(=O)(O)O + hydrogen chloride (Cl): chlorination of a saturated carbon | -28.1 | -27.3
NC(=O)CC(O)COP(=O)(O)O → NC(=O)CC(=O)COP(=O)(O)O + hydrogen ([H][H]): loss of hydrogen from the alcohol | 16.6 | 7.0
NC(=O)CC(O)COP(=O)(O)O + methane (C) → CC(O)CC(N)=O + methyl phosphate (COP(=O)(O)O): exchange of groups with methane | 9.3 | 3.8
NC(=O)CC(O)COP(=O)(O)O → NC(=O)CC=COP(=O)(O)O + water (O): loss of water | 12.5 | 0.0